Conformers (calculated, isolated molecules, atoms numbered as in the SMILES, hydrogens last, ±0.004 eV)

C#C[C@@H]1CCCCO1:

conformer  shape                    energy above the lowest (eV)
1          C2 on C3 axial           0.000
2          C2 on C3 equatorial      0.024
3          differs in other angles  0.219
4          differs in other angles  0.268
5          differs in other angles  0.302

O=S(=O)(c1ccnnc1)c1cccc2ccncc12:

conformer  shape                                  energy above the lowest (eV)
1          O1-S2-C4-C5 3°; O1-S2-C10-C11 138°     0.000
2          O1-S2-C4-C5 -173°; O1-S2-C10-C11 137°  0.031
3          O1-S2-C4-C5 174°; O1-S2-C10-C11 -137°  0.031

CNCCN:

conformer  shape                                                    energy above the lowest (eV)
1          C1-N2-C3-C4 -176°; N2-C3-C4-N5 65°; C3-C4-N5-H14 -54°    0.000
2          C1-N2-C3-C4 -79°; N2-C3-C4-N5 -61°; C3-C4-N5-H14 170°    0.010
3          C1-N2-C3-C4 -177°; N2-C3-C4-N5 -61°; C3-C4-N5-H14 66°    0.043
4          C1-N2-C3-C4 178°; N2-C3-C4-N5 179°; C3-C4-N5-H14 57°     0.055
5          C1-N2-C3-C4 179°; N2-C3-C4-N5 -180°; C3-C4-N5-H14 -175°  0.060